# Bonds broken and formed (calculated, isolated molecules, 298.15 K, bond dissociation enthalpies in kcal/mol, from a machine-learned potential, ±0.4 kcal/mol)

N#CCC#CCN + [H][H] (hydrogen) → C#CCN (aminomethylacetylene) + CC#N (acetonitrile): ΔH -11.5 kcal/mol
  broken: C-C in N#CCC#CCN 113.5, H-H in [H][H] (hydrogen) 104.1
  formed: C-H in C#CCN (aminomethylacetylene) 132.8, C-H in CC#N (acetonitrile) 96.3